# Conformers (computed, gas phase, atoms numbered as in the SMILES, hydrogens last, from a machine-learned potential, ±0.1 kcal/mol)

## Cc1cc(C/C=N\O)cnn1

conformer: shape, energy above the lowest (kcal/mol)
1: C3-C4-C5-C6 -44°; C4-C5-C6-N7 94°; C6-N7-O8-H19 177°, 0.00
2: C3-C4-C5-C6 115°; C4-C5-C6-N7 98°; C6-N7-O8-H19 178°, 0.34
3: C3-C4-C5-C6 57°; C4-C5-C6-N7 72°; C6-N7-O8-H19 -180°, 1.08

## N[C@@H](CC(=O)O)Cc1ccccc1

1: H14-N1-C2-C3 73°; N1-C2-C3-C4 63°; C2-C3-C4-O5 140°; C3-C4-O6-H19 6°; N1-C2-C7-C8 62°; hydrogen bond O6-H···N1 1.79 Å, 0.00
2: H14-N1-C2-C3 172°; N1-C2-C3-C4 -64°; C2-C3-C4-O5 -144°; C3-C4-O6-H19 -2°; N1-C2-C7-C8 58°; hydrogen bond O6-H···N1 1.79 Å, 0.44
3: H14-N1-C2-C3 -168°; N1-C2-C3-C4 64°; C2-C3-C4-O5 139°; C3-C4-O6-H19 6°; N1-C2-C7-C8 176°; hydrogen bond O6-H···N1 1.80 Å, 0.51
4: H14-N1-C2-C3 -75°; N1-C2-C3-C4 -64°; C2-C3-C4-O5 -141°; C3-C4-O6-H19 -3°; N1-C2-C7-C8 -58°; hydrogen bond O6-H···N1 1.79 Å, 0.79
5: H14-N1-C2-C3 -174°; N1-C2-C3-C4 -64°; C2-C3-C4-O5 -2°; C3-C4-O6-H19 180°; N1-C2-C7-C8 180°, 0.92

## CC(C)(C)c1ccc2nc(C(F)(F)F)[nH]c2c1

1: C1-C2-C5-C6 180°; N9-C10-C11-F12 60°, 0.00
2: C1-C2-C5-C6 -4°; N9-C10-C11-F12 42°, 0.71

## N[C@@H](Cc1ccc([N+](=O)[O-])cc1)N=O

1: H15-N1-C2-C3 -64°; N1-C2-C3-C4 56°; C2-C3-C4-C5 -90°; C6-C7-N8-O9 1°; N1-C2-N13-O14 -2°, 0.00
2: H15-N1-C2-C3 -70°; N1-C2-C3-C4 -72°; C2-C3-C4-C5 -94°; C6-C7-N8-O9 0°; N1-C2-N13-O14 -8°, 0.92
3: H15-N1-C2-C3 -58°; N1-C2-C3-C4 -177°; C2-C3-C4-C5 83°; C6-C7-N8-O9 179°; N1-C2-N13-O14 116°, 1.59
4: H15-N1-C2-C3 179°; N1-C2-C3-C4 51°; C2-C3-C4-C5 88°; C6-C7-N8-O9 1°; N1-C2-N13-O14 115°, 1.65
5: H15-N1-C2-C3 -61°; N1-C2-C3-C4 -169°; C2-C3-C4-C5 -98°; C6-C7-N8-O9 179°; N1-C2-N13-O14 -1°, 1.84

## C=Cc1cncc(N)c1

1: C1-C2-C3-C4 -180°; C6-C7-N8-H15 156°, 0.00
2: C1-C2-C3-C4 -17°; C6-C7-N8-H15 25°, 0.48

## CP(C)c1nc(NC(=O)O)cnc1C#N

1: C1-P2-C4-N5 -115°; N5-C6-N7-C8 179°; C6-N7-C8-O9 0°; N7-C8-O10-H23 180°, 0.00
2: C1-P2-C4-N5 -115°; N5-C6-N7-C8 2°; C6-N7-C8-O9 179°; N7-C8-O10-H23 0°; hydrogen bond O10-H···N5 1.73 Å, 1.07
3: C1-P2-C4-N5 115°; N5-C6-N7-C8 -177°; C6-N7-C8-O9 179°; N7-C8-O10-H23 180°, 2.62
4: C1-P2-C4-N5 128°; N5-C6-N7-C8 -180°; C6-N7-C8-O9 0°; N7-C8-O10-H23 -180°, 2.72
5: C1-P2-C4-N5 51°; N5-C6-N7-C8 0°; C6-N7-C8-O9 180°; N7-C8-O10-H23 1°; hydrogen bond O10-H···N5 1.73 Å, 2.89